## Electron affinities of radicals, calculated (isolated molecules, 298.15 K, from a machine-learned potential, ±1.9 kJ/mol)

radical: anion | electron affinity (kJ/mol)
[CH2]C(=O)C1OCOO1: [CH2-]C(=O)C1OCOO1 | 224